Conformers, calculated (gas phase, atoms numbered as in the SMILES, hydrogens last, ±0.4 kJ/mol)

CC(C)(C)C[C@@H](Nc1c[nH]c(B(O)O/C=N/O)n1)Oc1nnc[nH]1

{"conformer": "1", "shape": "C1-C2-C5-C6 56°; C2-C5-C6-N7 139°; C5-C6-N7-C8 60°; C6-N7-C8-C9 -18°; N10-C11-B12-O13 -180°", "relative_energy_kj_per_mol": 0.0}
{"conformer": "2", "shape": "C1-C2-C5-C6 -78°; C2-C5-C6-N7 67°; C5-C6-N7-C8 -174°; C6-N7-C8-C9 16°; N10-C11-B12-O13 1°", "relative_energy_kj_per_mol": 2.9}
{"conformer": "3", "shape": "C1-C2-C5-C6 -173°; C2-C5-C6-N7 169°; C5-C6-N7-C8 -179°; C6-N7-C8-C9 -174°; N10-C11-B12-O13 -2°; hydrogen bond O13-H···N16 1.93 Å", "relative_energy_kj_per_mol": 6.8}
{"conformer": "4", "shape": "C1-C2-C5-C6 -76°; C2-C5-C6-N7 64°; C5-C6-N7-C8 69°; C6-N7-C8-C9 129°; N10-C11-B12-O13 19°; hydrogen bond N7-H···N21 2.24 Å", "relative_energy_kj_per_mol": 33.5}
{"conformer": "5", "shape": "C1-C2-C5-C6 -173°; C2-C5-C6-N7 93°; C5-C6-N7-C8 -172°; C6-N7-C8-C9 8°; N10-C11-B12-O13 -180°; hydrogen bond O13-H···N16 1.93 Å", "relative_energy_kj_per_mol": 34.2}

CC(C)(C)C[C@@]1(C(N)=O)CCC[C@@H]2NCC[C@@H]21

{"conformer": "1", "shape": "C1-C2-C5-C6 -80°; C2-C5-C6-C7 175°; C5-C6-C7-N8 -138°; C6-C7-N8-H29 -171°; hydrogen bond N8-H···N14 1.85 Å", "relative_energy_kj_per_mol": 0.0}
{"conformer": "2", "shape": "C1-C2-C5-C6 43°; C2-C5-C6-C7 -72°; C5-C6-C7-N8 158°; C6-C7-N8-H29 172°; C5 on C6 equatorial; C7 on C6 axial; N14 on C13 axial; C16 on C17 equatorial; hydrogen bond N8-H···N14 2.18 Å", "relative_energy_kj_per_mol": 1.1}
{"conformer": "3", "shape": "C1-C2-C5-C6 -45°; C2-C5-C6-C7 58°; C5-C6-C7-N8 -127°; C6-C7-N8-H29 -24°; hydrogen bond N8-H···N14 1.94 Å", "relative_energy_kj_per_mol": 11.0}
{"conformer": "4", "shape": "C1-C2-C5-C6 165°; C2-C5-C6-C7 -64°; C5-C6-C7-N8 -55°; C6-C7-N8-H29 19°; C5 on C6 equatorial; C7 on C6 axial; N14 on C13 axial; C16 on C17 equatorial", "relative_energy_kj_per_mol": 14.5}
{"conformer": "5", "shape": "C1-C2-C5-C6 43°; C2-C5-C6-C7 -65°; C5-C6-C7-N8 -52°; C6-C7-N8-H29 4°", "relative_energy_kj_per_mol": 18.1}

CC(C)(C)C[C@@H]1CC[C@@](F)(Br)CCS1

{"conformer": "1", "shape": "C1-C2-C5-C6 -56°; C2-C5-C6-C7 -148°", "relative_energy_kj_per_mol": 0.0}
{"conformer": "2", "shape": "C1-C2-C5-C6 -57°; C2-C5-C6-C7 -144°", "relative_energy_kj_per_mol": 2.9}
{"conformer": "3", "shape": "C1-C2-C5-C6 65°; C2-C5-C6-C7 -135°", "relative_energy_kj_per_mol": 3.8}
{"conformer": "4", "shape": "C1-C2-C5-C6 -162°; C2-C5-C6-C7 -62°", "relative_energy_kj_per_mol": 3.9}
{"conformer": "5", "shape": "C1-C2-C5-C6 175°; C2-C5-C6-C7 -99°", "relative_energy_kj_per_mol": 4.3}

CC(C)(C)C[C@@H]1CC[C@](F)(Br)CCS1

{"conformer": "1", "shape": "C1-C2-C5-C6 -175°; C2-C5-C6-C7 -147°", "relative_energy_kj_per_mol": 0.0}
{"conformer": "2", "shape": "C1-C2-C5-C6 67°; C2-C5-C6-C7 -138°", "relative_energy_kj_per_mol": 0.0}
{"conformer": "3", "shape": "C1-C2-C5-C6 -66°; C2-C5-C6-C7 -97°", "relative_energy_kj_per_mol": 1.3}
{"conformer": "4", "shape": "C1-C2-C5-C6 -45°; C2-C5-C6-C7 -63°", "relative_energy_kj_per_mol": 3.8}

CC(C)(C)C[C@@H]1CCCSC1

{"conformer": "1", "shape": "C1-C2-C5-C6 -56°; C2-C5-C6-C7 -139°; C5 on C6 equatorial", "relative_energy_kj_per_mol": 0.0}
{"conformer": "2", "shape": "C1-C2-C5-C6 159°; C2-C5-C6-C7 -174°; C5 on C6 equatorial", "relative_energy_kj_per_mol": 4.6}
{"conformer": "3", "shape": "C1-C2-C5-C6 -40°; C2-C5-C6-C7 -64°; C5 on C6 equatorial", "relative_energy_kj_per_mol": 5.6}
{"conformer": "4", "shape": "C1-C2-C5-C6 -167°; C2-C5-C6-C7 78°; C5 on C6 equatorial", "relative_energy_kj_per_mol": 15.7}
{"conformer": "5", "shape": "C1-C2-C5-C6 67°; C2-C5-C6-C7 -143°", "relative_energy_kj_per_mol": 19.0}

CC(C)(C)C[C@@H]1CCN[C@@H](O)CO1

{"conformer": "1", "shape": "C1-C2-C5-C6 48°; C2-C5-C6-C7 -175°; N9-C10-O11-H32 88°; hydrogen bond O11-H···O13 2.13 Å", "relative_energy_kj_per_mol": 0.0}
{"conformer": "2", "shape": "C1-C2-C5-C6 79°; C2-C5-C6-C7 -63°; N9-C10-O11-H32 88°; hydrogen bond O11-H···O13 2.12 Å", "relative_energy_kj_per_mol": 8.2}
{"conformer": "3", "shape": "C1-C2-C5-C6 -173°; C2-C5-C6-C7 -157°; N9-C10-O11-H32 -47°", "relative_energy_kj_per_mol": 9.0}
{"conformer": "4", "shape": "C1-C2-C5-C6 -79°; C2-C5-C6-C7 180°; N9-C10-O11-H32 42°", "relative_energy_kj_per_mol": 11.6}
{"conformer": "5", "shape": "C1-C2-C5-C6 43°; C2-C5-C6-C7 180°; N9-C10-O11-H32 -49°", "relative_energy_kj_per_mol": 14.6}